Bond strengths, calculated (gas phase, 298.15 K, ±0.5 kcal/mol):

O=Cc1ncccc1Cl

bond  radicals formed        bond dissociation enthalpy (kcal/mol)
C-C   [CH]=O + Clc1[c]nccc1  90.8
C-H   O=[C]c1ncccc1Cl + [H]  91.7
C-Cl  O=Cc1[c]cccn1 + [Cl]   94.0
C-H   O=Cc1n[c]ccc1Cl + [H]  108.5
C-H   O=Cc1nc[c]cc1Cl + [H]  113.6
C-H   O=Cc1ncc[c]c1Cl + [H]  114.2

CSCC#CCS

bond  radicals formed     bond dissociation enthalpy (kcal/mol)
C-S   C[S] + [CH2]C#CCS   61.0
C-S   [CH2]C#CCSC + [SH]  61.7
C-S   [CH3] + [S]CC#CCS   75.6
C-H   CS[CH]C#CCS + [H]   82.1
C-H   CSCC#C[CH]S + [H]   84.0
S-H   CSCC#CC[S] + [H]    87.7
C-H   [CH2]SCC#CCS + [H]  94.6
C-C   [CH2]SC + [C]#CCS   116.8
C-C   [C]#CCSC + [CH2]S   117.0

CC(NC(=O)c1ccccc1)C1CC1

bond  radicals formed                    bond dissociation enthalpy (kcal/mol)
C-C   [CH3] + O=C(N[CH]C1CC1)c1ccccc1    83.0
C-C   C[CH]NC(=O)c1ccccc1 + [CH]1CC1     92.6
C-N   C[CH]C1CC1 + [NH]C(=O)c1ccccc1     93.4
C-H   C[C](NC(=O)c1ccccc1)C1CC1 + [H]    93.5
C-N   CC([NH])C1CC1 + O=[C]c1ccccc1      96.9
C-C   CC(N[C]=O)C1CC1 + [c]1ccccc1       100.9
C-H   [CH2]C(NC(=O)c1ccccc1)C1CC1 + [H]  102.2
N-H   CC([N]C(=O)c1ccccc1)C1CC1 + [H]    105.5
C-H   CC(NC(=O)c1ccccc1)[C]1CC1 + [H]    106.9
C-H   CC(NC(=O)c1ccccc1)C1[CH]C1 + [H]   109.0
C-H   CC(NC(=O)c1[c]cccc1)C1CC1 + [H]    110.7
C-H   CC(NC(=O)c1c[c]ccc1)C1CC1 + [H]    112.7
C-H   CC(NC(=O)c1cc[c]cc1)C1CC1 + [H]    112.8